**Reaction enthalpies from bond strengths, calculated (isolated molecules, 298.15 K, bond dissociation enthalpies in kcal/mol, ±0.5 kcal/mol)**

CC(O)(C#N)CF + ammonia (N) -> hydroxylamine (NO) + CC(C#N)CF
Broken: O-C in CC(O)(C#N)CF 86.6, N-H in ammonia (N) 107.2
Formed: O-N in hydroxylamine (NO) 63.6, C-H in CC(C#N)CF 91.5
ΔH = 193.8 - 155.1 = 38.7 kcal/mol

CC(O)(C#N)CO + chloromethane (CCl) -> methane (C) + CC(O)(C#N)C(O)Cl
Broken: H-C in CC(O)(C#N)CO 98.6, C-Cl in chloromethane (CCl) 83.6
Formed: H-C in methane (C) 104.7, C-Cl in CC(O)(C#N)C(O)Cl 84.4
ΔH = 182.2 - 189.1 = -6.9 kcal/mol